# Geometry (calculated, isolated molecules, Å, at the energy minimum)

21
C8H8N4O
C -0.104 1.010 -2.241
N 0.144 -0.690 1.500
C -1.603 2.330 -2.965
N -0.504 1.741 -3.349
C 1.047 -1.564 2.048
N -1.964 2.041 -1.672
H 0.205 -2.913 3.457
C 0.732 -1.960 3.470
H 1.898 -1.078 -0.514
C 1.087 -0.417 -0.764
O 2.009 -2.008 1.454
H 1.720 -0.016 -2.781
H 0.116 -1.228 3.989
H -2.196 2.988 -3.577
H -2.766 2.380 -1.173
H -0.621 -0.382 2.076
C 0.107 -0.146 0.211
C -1.006 1.188 -1.184
C 0.982 0.172 -2.014
H 1.667 -2.097 4.003
N -0.947 0.651 0.026
SMILES: CC(=O)Nc1ccc2nc[nH]c2n1

13
C3H6OS3
S -1.286 0.036 -1.469
O 0.613 -1.716 0.991
H -1.403 -2.311 -1.378
S -1.077 1.370 0.052
H 1.014 -1.844 -0.978
H 1.261 0.756 0.223
H 0.800 1.958 2.423
C 0.272 -1.745 -0.166
S 1.055 2.827 1.439
H -1.836 -1.616 0.218
H 1.020 2.175 -0.827
C 0.714 1.683 0.092
C -1.146 -1.571 -0.619
SMILES: O=CCSSCS

31
C11H15N3OSi
Si -1.662 0.370 1.410
C 0.795 -0.419 -1.634
H 2.786 -1.808 -4.758
C -1.264 -1.103 2.495
H 0.112 -0.338 4.042
H -3.587 1.087 0.035
H -3.534 -0.671 0.183
H -2.056 -1.215 3.241
C 2.282 -0.327 -3.459
H -4.126 0.312 1.526
N 2.318 1.016 -3.432
N 3.102 -0.919 -4.411
C 1.611 1.676 -2.512
H 1.541 -2.192 -2.625
H 1.209 -2.103 1.797
C -3.389 0.265 0.723
C 1.205 -1.493 2.691
N -0.051 -0.846 -0.611
C 0.073 -0.958 3.153
H -2.025 2.117 3.113
O 0.043 1.408 -0.592
C -1.355 1.993 2.262
H 2.147 -1.325 3.192
C 0.845 0.969 -1.611
H -1.283 -1.988 1.856
H -1.522 2.825 1.577
H 3.369 -0.279 -5.140
H 1.667 2.755 -2.517
C 1.533 -1.113 -2.577
H -0.329 2.057 2.623
C -0.457 0.249 -0.041
SMILES: C=CC[Si](C)(C)c1nc2cc(N)ncc2o1

34
C12H10F3N7O2
H -1.013 2.003 3.121
O -0.137 0.828 -0.499
C -0.432 1.738 2.240
F 0.329 -0.732 -2.732
H 1.273 2.068 0.403
C -1.273 -1.780 -1.334
N 2.551 0.079 1.458
H 1.214 3.668 -1.379
N -2.093 -3.427 0.627
C 1.157 2.853 -2.098
H 0.623 1.761 2.519
C -0.699 0.000 0.433
C 1.247 1.247 -0.311
N 3.045 -1.788 0.442
C -1.769 -1.802 2.311
N 3.174 -1.154 1.504
C -1.687 -2.161 0.953
H -2.156 -2.526 3.012
H -1.439 -0.247 3.722
H 1.699 3.152 -2.990
F -1.362 -1.632 -3.685
C -0.832 0.374 1.759
N 1.807 1.676 -1.529
N -1.677 -2.995 -1.592
O 2.277 -0.965 -0.447
N -2.047 -3.837 -0.585
H -0.609 2.490 1.473
C -1.363 -0.552 2.687
H 0.110 2.680 -2.355
C -0.983 -0.979 -2.602
F -1.630 0.187 -2.592
C 2.045 0.121 0.267
C -1.182 -1.264 -0.008
H 1.832 0.915 -2.195
SMILES: CN[C@@H](Oc1c(C)ccc2nnnc(C(F)(F)F)c12)c1nnno1

21
C11H9N
C -0.098 -2.147 -1.648
H -2.357 0.258 2.168
H 1.951 -0.468 0.465
C -1.290 0.351 2.317
H 1.849 2.002 -0.210
C 0.128 2.130 1.024
C -0.587 1.260 1.680
C 0.494 0.455 -0.813
H 0.282 3.111 1.459
H 0.418 2.583 -1.034
C -0.495 0.226 -1.765
H -0.328 -3.153 -1.970
H 1.432 -2.763 -0.272
C 0.773 1.844 -0.314
C 1.186 -0.634 -0.283
N -0.189 -1.324 3.956
H -1.040 1.064 -2.180
C -0.790 -1.068 -2.184
H -1.560 -1.231 -2.925
C -0.671 -0.568 3.222
C 0.892 -1.928 -0.696
SMILES: N#CC=C=CCc1ccccc1

29
C12H14O3
H -0.283 0.327 -2.982
C 1.176 -0.936 -2.062
C 2.342 -0.418 2.503
H -0.125 -1.658 2.751
H -1.333 2.353 -2.602
C 1.178 -1.016 0.365
C -2.128 1.873 -2.028
H 1.130 -2.736 3.359
O -1.985 1.675 0.351
C -3.286 2.867 -1.973
O -3.745 3.301 -2.994
H 1.595 -1.260 -3.004
H -0.319 0.226 1.297
H 0.273 -3.129 1.863
H -3.226 2.746 -0.098
O -3.750 3.219 -0.779
H 2.773 -0.815 3.421
H -2.464 1.036 -2.642
H 1.572 0.304 2.780
H 2.551 -2.237 1.401
C -0.417 0.375 -0.825
C 0.117 -0.115 0.367
C 0.693 -2.316 2.453
H 3.120 0.114 1.958
C 1.699 -1.416 -0.866
C 1.747 -1.545 1.661
C 0.117 -0.040 -2.048
H 2.526 -2.115 -0.887
C -1.547 1.336 -0.740
SMILES: CC(C)c1cccc(C(=O)CC(=O)O)c1